**Bond dissociation enthalpies of C[Si](C)(C)C1=CC(c2ccc(C(F)(F)F)cc2)C1, calculated (gas phase, 298.15 K, ±0.7 kcal/mol)**

{"bond": "C-Si", "radicals_formed": "[CH3] + C[Si](C)C1=CC(c2ccc(C(F)(F)F)cc2)C1", "bond_dissociation_enthalpy_kcal_per_mol": 91.2}
{"bond": "C-Si", "radicals_formed": "C[Si](C)C + FC(F)(F)c1ccc(C2C=[C]C2)cc1", "bond_dissociation_enthalpy_kcal_per_mol": 104.6}
{"bond": "C-C", "radicals_formed": "C[Si](C)(C)C1=C[CH]C1 + FC(F)(F)c1cc[c]cc1", "bond_dissociation_enthalpy_kcal_per_mol": 93.9}
{"bond": "C-C", "radicals_formed": "C[Si](C)(C)C1=CC(c2cc[c]cc2)C1 + F[C](F)F", "bond_dissociation_enthalpy_kcal_per_mol": 111.2}
{"bond": "C-F", "radicals_formed": "C[Si](C)(C)C1=CC(c2ccc([C](F)F)cc2)C1 + [F]", "bond_dissociation_enthalpy_kcal_per_mol": 119.4}
{"bond": "C-H", "radicals_formed": "[CH2][Si](C)(C)C1=CC(c2ccc(C(F)(F)F)cc2)C1 + [H]", "bond_dissociation_enthalpy_kcal_per_mol": 101.3}
{"bond": "C-H", "radicals_formed": "C[Si](C)(C)C1=[C]C(c2ccc(C(F)(F)F)cc2)C1 + [H]", "bond_dissociation_enthalpy_kcal_per_mol": 110.0}
{"bond": "C-H", "radicals_formed": "C[Si](C)(C)C1=C[C](c2ccc(C(F)(F)F)cc2)C1 + [H]", "bond_dissociation_enthalpy_kcal_per_mol": 79.4}
{"bond": "C-H", "radicals_formed": "C[Si](C)(C)C1=CC(c2[c]cc(C(F)(F)F)cc2)C1 + [H]", "bond_dissociation_enthalpy_kcal_per_mol": 113.2}
{"bond": "C-H", "radicals_formed": "C[Si](C)(C)C1=CC(c2c[c]c(C(F)(F)F)cc2)C1 + [H]", "bond_dissociation_enthalpy_kcal_per_mol": 113.7}
{"bond": "C-H", "radicals_formed": "C[Si](C)(C)C1=CC(c2ccc(C(F)(F)F)cc2)[CH]1 + [H]", "bond_dissociation_enthalpy_kcal_per_mol": 91.6}